# Computed vibrations (gas phase, harmonic)

## CC(=O)N[C@@]1(C)[C@](Br)(C#N)[C@]1(CNc1cccnc1)C(F)(F)F, C14H14BrF3N4O

Frequencies (harmonic, cm-1): 9, 40, 44, 51, 57, 74, 80, 87, 107, 132, 138, 146, 152, 165, 183, 210, 230, 252, 261, 280, 299, 331, 352, 360, 384, 413, 420, 424, 459, 478, 499, 522, 540, 553, 573, 585, 629, 639, 642, 688, 721, 724, 735, 763, 813, 827, 878, 902, 906, 939, 964, 984, 991, 1014, 1032, 1046, 1062, 1063, 1085, 1114, 1128, 1138, 1158, 1176, 1210, 1218, 1224, 1261, 1266, 1280, 1295, 1326, 1337, 1376, 1388, 1408, 1424, 1428, 1457, 1478, 1489, 1498, 1513, 1516, 1524, 1536, 1564, 1632, 1643, 1737, 2292, 3038, 3058, 3062, 3081, 3141, 3143, 3154, 3174, 3177, 3178, 3183, 3205, 3522, 3615
Zero-point energy: 7.420 eV
Entropy at 298.15 K (vibrations below 60 cm^-1 counted as 60): 666.8 J/(mol K)
Rotational constants (GHz): 0.309, 0.159, 0.148

## CC(=O)OCC(=O)/C=C\CC(C)(C)C, C11H18O3

Frequencies (harmonic, cm-1): 12, 32, 47, 58, 77, 88, 110, 176, 182, 230, 239, 278, 285, 302, 323, 327, 350, 370, 396, 412, 431, 469, 511, 578, 599, 668, 713, 754, 796, 862, 890, 913, 942, 952, 956, 962, 1002, 1011, 1023, 1041, 1059, 1071, 1083, 1090, 1153, 1199, 1239, 1273, 1273, 1282, 1304, 1328, 1346, 1392, 1401, 1405, 1411, 1430, 1459, 1464, 1482, 1484, 1485, 1488, 1491, 1494, 1512, 1514, 1523, 1676, 1764, 1811, 3022, 3023, 3026, 3032, 3061, 3067, 3096, 3100, 3102, 3103, 3107, 3119, 3120, 3126, 3142, 3145, 3162, 3183
Zero-point energy: 7.469 eV
Entropy at 298.15 K (vibrations below 60 cm^-1 counted as 60): 538.1 J/(mol K)
Rotational constants (GHz): 1.365, 0.317, 0.289

## O=C(C[C@@H](O)[C@@H]1CCOc2snnc21)c1cncc2cc[nH]c12, C15H14N4O3S

Frequencies (harmonic, cm-1): 18, 22, 44, 60, 69, 96, 127, 138, 165, 180, 215, 245, 250, 257, 328, 336, 346, 383, 408, 420, 430, 456, 474, 501, 527, 567, 569, 582, 591, 600, 610, 628, 653, 657, 670, 688, 746, 749, 762, 795, 837, 863, 882, 883, 896, 915, 924, 925, 953, 975, 982, 1009, 1046, 1078, 1087, 1100, 1103, 1110, 1142, 1159, 1163, 1201, 1231, 1248, 1258, 1264, 1272, 1288, 1295, 1316, 1321, 1333, 1347, 1366, 1373, 1388, 1398, 1408, 1427, 1434, 1438, 1456, 1481, 1483, 1498, 1513, 1551, 1564, 1626, 1646, 1689, 2990, 3039, 3050, 3055, 3066, 3106, 3131, 3145, 3170, 3184, 3258, 3276, 3655, 3763
Zero-point energy: 7.711 eV
Entropy at 298.15 K (vibrations below 60 cm^-1 counted as 60): 587.4 J/(mol K)
Rotational constants (GHz): 0.505, 0.117, 0.101

## CC(C)[C@@H]1CC[C@@H](C)[C@]2(Br)CCC[C@@H](N)[C@@H]2N1, C14H27BrN2

Frequencies (harmonic, cm-1): 41, 55, 79, 110, 132, 160, 168, 181, 197, 211, 230, 242, 244, 256, 273, 289, 299, 326, 340, 372, 385, 412, 426, 439, 463, 472, 502, 524, 543, 580, 633, 687, 760, 791, 807, 852, 858, 875, 888, 909, 929, 933, 944, 952, 974, 977, 1013, 1016, 1044, 1054, 1058, 1080, 1105, 1110, 1116, 1130, 1144, 1150, 1170, 1175, 1193, 1198, 1214, 1226, 1250, 1265, 1280, 1297, 1310, 1328, 1334, 1340, 1351, 1363, 1368, 1375, 1380, 1388, 1395, 1397, 1402, 1408, 1411, 1418, 1425, 1440, 1471, 1483, 1486, 1489, 1495, 1499, 1504, 1506, 1508, 1508, 1520, 1533, 1672, 2896, 3003, 3009, 3011, 3020, 3022, 3028, 3029, 3029, 3032, 3039, 3043, 3045, 3070, 3081, 3087, 3098, 3100, 3102, 3103, 3110, 3116, 3130, 3130, 3504, 3557, 3586
Zero-point energy: 10.941 eV
Entropy at 298.15 K (vibrations below 60 cm^-1 counted as 60): 561.6 J/(mol K)
Rotational constants (GHz): 0.551, 0.273, 0.221

## C#C[C@@H](N)C(=O)OCOC(C)=O, C7H9NO4

Frequencies (harmonic, cm-1): 26, 34, 55, 65, 89, 116, 161, 188, 212, 240, 295, 343, 369, 410, 457, 531, 580, 617, 649, 662, 665, 706, 772, 848, 868, 898, 995, 1010, 1035, 1074, 1092, 1141, 1181, 1194, 1242, 1273, 1336, 1347, 1408, 1413, 1458, 1480, 1487, 1497, 1647, 1825, 1828, 2166, 3067, 3080, 3130, 3142, 3185, 3205, 3462, 3506, 3599
Zero-point energy: 4.362 eV
Entropy at 298.15 K (vibrations below 60 cm^-1 counted as 60): 482.3 J/(mol K)
Rotational constants (GHz): 1.545, 0.567, 0.482

## C[C@@H]1CCC[C@@H](N(C)C)O1, C8H17NO

Frequencies (harmonic, cm-1): 72, 104, 161, 180, 220, 226, 242, 273, 315, 345, 391, 420, 438, 489, 521, 574, 645, 792, 845, 863, 900, 913, 946, 968, 1035, 1041, 1049, 1072, 1093, 1117, 1126, 1152, 1173, 1193, 1209, 1230, 1261, 1296, 1328, 1349, 1365, 1374, 1381, 1395, 1395, 1412, 1435, 1443, 1474, 1481, 1488, 1491, 1501, 1505, 1506, 1512, 1515, 1527, 2991, 2998, 3001, 3033, 3035, 3045, 3050, 3060, 3079, 3081, 3088, 3090, 3106, 3118, 3120, 3128, 3137
Zero-point energy: 6.753 eV
Entropy at 298.15 K (vibrations below 60 cm^-1 counted as 60): 416.5 J/(mol K)
Rotational constants (GHz): 2.147, 0.999, 0.824